Conformers of OCc1ccc2ccoc2c1 (computed, isolated molecules, atoms numbered as in the SMILES, hydrogens last, ±0.1 kcal/mol):

| conformer | shape | relative energy (kcal/mol) |
| --- | --- | --- |
| 1 | H12-O1-C2-C3 -53°; O1-C2-C3-C4 -55° | 0.00 |
| 2 | H12-O1-C2-C3 179°; O1-C2-C3-C4 177° | 0.87 |
| 3 | H12-O1-C2-C3 172°; O1-C2-C3-C4 -33° | 1.32 |